Calculated proton affinities (isolated molecules, 298.15 K, ±0.4 kcal/mol)

NC(O)(CCl)CCO:

ion formed: atom | proton affinity (kcal/mol)
[NH3+]C(O)(CCl)CCO: N | 223.9

NC(O)(Cl)C[SiH3]:

[NH3+]C(O)(Cl)C[SiH3]: N | 207.6

NC(O)(F)CCO:

[NH3+]C(O)(F)CCO: N | 215.4

NC(O)(S)CC(F)(F)F:

[NH3+]C(O)(S)CC(F)(F)F: N | 207.9

NC(O)(S)CC=O:

[NH3+]C(O)(S)CC=O: N | 214.8

NC(O)(S)CF:

[NH3+]C(O)(S)CF: N | 207.7

NC(O)CC1CC1:

[NH3+]C(O)CC1CC1: N | 218.6

NC(O)CCCO:

[NH3+]C(O)CCCO: N | 227.5